## Reaction enthalpies from bond strengths (computed, isolated molecules, 298.15 K, bond dissociation enthalpies in kJ/mol, ±3 kJ/mol)

O=[N+]([O-])c1ccc(C2C=CCC2)cc1 + chloromethane, CCl -> methane, C + O=[N+]([O-])c1ccc(C2C=CCC2Cl)cc1; broken H-C in O=[N+]([O-])c1ccc(C2C=CCC2)cc1 407.0, C-Cl in chloromethane, CCl 349.7; formed H-C in methane, C 438.0, C-Cl in O=[N+]([O-])c1ccc(C2C=CCC2Cl)cc1 344.9; ΔH 756.7 - 782.9 = -26.2 kJ/mol